Calculated electron affinities of radicals (isolated molecules, 298.15 K, machine-learned potential, ±0.5 kcal/mol):

radical: anion | electron affinity (kcal/mol)
- CC1SCCCC1[N]N: CC1SCCCC1[N-]N | 7.6
- CC1SCCCC1N[NH]: CC1SCCCC1N[NH-] | 7.7
- CC1c2ccccc2CC([S])NC1NC(=O)c1nccnn1: CC1c2ccccc2CC([S-])NC1NC(=O)c1nccnn1 | 56.7
- CC1C2=N[N]N=C2OC1(C)Cl: CC1c2n[n-]nc2OC1(C)Cl | 72.6
- CC1c2ccccc2CC(S)NC1[N]C(=O)c1nccnn1: CC1c2ccccc2CC(S)NC1[N-]C(=O)c1nccnn1 | 81.6